# Geometry (calculated, isolated molecules, Å, at the energy minimum)

## C=C[C@@H]1CC[C@@H]1O, C6H10O

Rotational constants (GHz): 3.561, 2.564, 1.926

17
C=C[C@@H]1CC[C@@H]1O C6H10O
H 1.79 1.32 -0.75
H 0.98 -1.95 0.96
H -0.20 2.21 0.90
C 0.61 0.19 0.71
O 1.52 -0.47 -1.59
H 1.36 0.41 1.47
H -1.03 0.35 -1.39
C -1.07 -1.70 0.77
C -0.37 1.12 -0.99
H 0.88 -1.19 -1.60
C 0.17 -1.24 0.84
C 1.03 0.53 -0.75
H -0.45 2.01 -1.60
C -0.52 1.23 0.54
H -1.27 -2.76 0.85
H -1.92 -1.05 0.64
H -1.49 1.00 0.98

## C=C[C@@H]1CC[C@H]1O, C6H10O

Rotational constants (GHz): 4.175, 1.988, 1.472

17
C=C[C@@H]1CC[C@H]1O C6H10O
H 2.05 1.65 0.35
H 0.08 0.18 -1.36
H -0.87 -1.71 0.86
C 1.11 -0.03 0.52
H -2.62 2.50 -0.29
C -0.19 0.01 -0.31
O 2.21 0.74 0.11
H -0.69 -2.14 -0.85
C -1.83 1.86 -0.65
C -1.29 0.91 0.11
C -0.30 -1.52 -0.04
H -1.50 2.01 -1.67
H 1.62 -2.18 1.00
H 0.88 0.13 1.58
H 1.78 -1.67 -0.70
H -1.64 0.79 1.13
C 1.22 -1.53 0.22